**Conformers, calculated (gas phase, atoms numbered as in the SMILES, hydrogens last, ±0.1 kcal/mol)**

NCCOC(=O)CCc1ccccc1:

conformer: shape | relative energy (kcal/mol)
- 1: H15-N1-C2-C3 -57°; N1-C2-C3-O4 61°; C2-C3-O4-C5 -164°; C3-O4-C5-O6 -5°; O4-C5-C7-C8 -109° | 0.00
- 2: H15-N1-C2-C3 -74°; N1-C2-C3-O4 63°; C2-C3-O4-C5 -98°; C3-O4-C5-O6 -3°; O4-C5-C7-C8 -39° | 0.86
- 3: H15-N1-C2-C3 -58°; N1-C2-C3-O4 177°; C2-C3-O4-C5 82°; C3-O4-C5-O6 2°; O4-C5-C7-C8 125° | 1.74
- 4: H15-N1-C2-C3 -60°; N1-C2-C3-O4 -178°; C2-C3-O4-C5 -82°; C3-O4-C5-O6 -3°; O4-C5-C7-C8 -124° | 1.75
- 5: H15-N1-C2-C3 65°; N1-C2-C3-O4 -65°; C2-C3-O4-C5 -179°; C3-O4-C5-O6 1°; O4-C5-C7-C8 180° | 1.79

NCCOC(=O)CF:

- 1: H9-N1-C2-C3 177°; N1-C2-C3-O4 64°; C2-C3-O4-C5 180°; C3-O4-C5-O6 -1°; O4-C5-C7-F8 0° | 0.00
- 2: H9-N1-C2-C3 -61°; N1-C2-C3-O4 -61°; C2-C3-O4-C5 180°; C3-O4-C5-O6 1°; O4-C5-C7-F8 6° | 0.32
- 3: H9-N1-C2-C3 -176°; N1-C2-C3-O4 -65°; C2-C3-O4-C5 -178°; C3-O4-C5-O6 1°; O4-C5-C7-F8 -178° | 0.39
- 4: H9-N1-C2-C3 -61°; N1-C2-C3-O4 -62°; C2-C3-O4-C5 178°; C3-O4-C5-O6 0°; O4-C5-C7-F8 -180° | 0.57
- 5: H9-N1-C2-C3 -62°; N1-C2-C3-O4 -60°; C2-C3-O4-C5 -87°; C3-O4-C5-O6 -1°; O4-C5-C7-F8 -5° | 0.76

NCCOC(=O)CO:

- 1: H9-N1-C2-C3 -176°; N1-C2-C3-O4 -65°; C2-C3-O4-C5 -178°; C3-O4-C5-O6 1°; O4-C5-C7-O8 -178°; hydrogen bond O8-H···O6 2.08 Å | 0.00
- 2: H9-N1-C2-C3 -57°; N1-C2-C3-O4 63°; C2-C3-O4-C5 -176°; C3-O4-C5-O6 0°; O4-C5-C7-O8 -179°; hydrogen bond O8-H···O6 2.08 Å | 0.23
- 3: H9-N1-C2-C3 -179°; N1-C2-C3-O4 -63°; C2-C3-O4-C5 -86°; C3-O4-C5-O6 1°; O4-C5-C7-O8 -179°; hydrogen bond O8-H···O6 2.07 Å | 0.36
- 4: H9-N1-C2-C3 -49°; N1-C2-C3-O4 -62°; C2-C3-O4-C5 101°; C3-O4-C5-O6 0°; O4-C5-C7-O8 178°; hydrogen bond O8-H···O6 2.07 Å | 0.59
- 5: H9-N1-C2-C3 60°; N1-C2-C3-O4 180°; C2-C3-O4-C5 -179°; C3-O4-C5-O6 0°; O4-C5-C7-O8 -179°; hydrogen bond O8-H···O6 2.08 Å | 1.07